Conformers, calculated (gas phase, atoms numbered as in the SMILES, hydrogens last, ±0.4 kJ/mol):

C[C@H](Nc1nnns1)[C@]12CCCCSC[C@@H]1CCCC2:

conformer: shape | ΔE (kJ/mol)
- 1: C1-C2-N3-C4 83°; C2-N3-C4-N5 -163°; C1-C2-C9-C10 -60°; C2 on C9 axial; C10 on C9 equatorial; C15 on C16 equatorial | 0.00
- 2: C1-C2-N3-C4 89°; C2-N3-C4-N5 15°; C1-C2-C9-C10 -59°; C2 on C9 axial; C10 on C9 equatorial; C15 on C16 equatorial | 3.88
- 3: C1-C2-N3-C4 84°; C2-N3-C4-N5 -167°; C1-C2-C9-C10 49°; C2 on C9 axial; C10 on C9 equatorial; C15 on C16 equatorial | 4.03
- 4: C1-C2-N3-C4 106°; C2-N3-C4-N5 12°; C1-C2-C9-C10 69°; C2 on C9 axial; C10 on C9 equatorial; C15 on C16 equatorial | 4.61
- 5: C1-C2-N3-C4 93°; C2-N3-C4-N5 14°; C1-C2-C9-C10 69°; C2 on C9 axial; C10 on C9 equatorial; C15 on C16 equatorial | 7.10

C[C@H](Nc1nnns1)[C@@]12CCCCSC[C@H]1CCCC2:

- 1: C1-C2-N3-C4 109°; C2-N3-C4-N5 6°; C1-C2-C9-C10 60°; C2 on C9 axial; C10 on C9 equatorial; C15 on C16 equatorial | 0.00
- 2: C1-C2-N3-C4 115°; C2-N3-C4-N5 8°; C1-C2-C9-C10 71°; C2 on C9 axial; C10 on C9 equatorial; C15 on C16 equatorial | 1.77
- 3: C1-C2-N3-C4 93°; C2-N3-C4-N5 -7°; C1-C2-C9-C10 43°; C2 on C9 axial; C10 on C9 equatorial; C15 on C16 equatorial | 3.56
- 4: C1-C2-N3-C4 -51°; C2-N3-C4-N5 -156°; C1-C2-C9-C10 63°; C2 on C9 axial; C10 on C9 equatorial; C15 on C16 equatorial | 7.23
- 5: C1-C2-N3-C4 88°; C2-N3-C4-N5 -164°; C1-C2-C9-C10 -163°; C2 on C9 axial; C10 on C9 equatorial; C15 on C16 equatorial | 12.03

C[C@H](Nc1nnns1)[C@@]12CCCCSC[C@@H]1CCCC2:

- 1: C1-C2-N3-C4 99°; C2-N3-C4-N5 8°; C1-C2-C9-C10 51°; C2 on C9 axial; C10 on C9 equatorial; C15 on C16 axial | 0.00
- 2: C1-C2-N3-C4 106°; C2-N3-C4-N5 5°; C1-C2-C9-C10 54°; C2 on C9 axial; C10 on C9 equatorial; C15 on C16 axial | 0.12
- 3: C1-C2-N3-C4 88°; C2-N3-C4-N5 -166°; C1-C2-C9-C10 72°; C2 on C9 axial; C10 on C9 equatorial; C15 on C16 axial | 12.82
- 4: C1-C2-N3-C4 123°; C2-N3-C4-N5 -174°; C1-C2-C9-C10 71°; C2 on C9 axial; C10 on C9 equatorial; C15 on C16 axial | 17.67

CO/C(CC(C)=O)=N/Cc1ccc(N)cc1:

- 1: C1-O2-C3-C4 -177°; O2-C3-C4-C5 107°; C3-C4-C5-C6 -42°; C3-N8-C9-C10 104°; N8-C9-C10-C11 53° | 0.00
- 2: C1-O2-C3-C4 179°; O2-C3-C4-C5 -59°; C3-C4-C5-C6 -47°; C3-N8-C9-C10 -79°; N8-C9-C10-C11 -50° | 2.28
- 3: C1-O2-C3-C4 -178°; O2-C3-C4-C5 98°; C3-C4-C5-C6 -55°; C3-N8-C9-C10 -83°; N8-C9-C10-C11 134° | 5.13
- 4: C1-O2-C3-C4 175°; O2-C3-C4-C5 -83°; C3-C4-C5-C6 -155°; C3-N8-C9-C10 -67°; N8-C9-C10-C11 -31° | 5.15
- 5: C1-O2-C3-C4 178°; O2-C3-C4-C5 -97°; C3-C4-C5-C6 64°; C3-N8-C9-C10 84°; N8-C9-C10-C11 -132° | 5.44